Electron affinities of radicals, calculated (isolated molecules, 298.15 K, ±0.02 eV)

radical                      anion                         electron affinity (eV)
CC(=O)[C]1CC(C)CO1           CC(=O)[C-]1CC(C)CO1           1.049
CC(=O)[C]1CC(N(C)C)CO1       CC(=O)[C-]1CC(N(C)C)CO1       1.087
CC(=O)[C]1CC(C(C)(C)C)CO1    CC(=O)[C-]1CC(C(C)(C)C)CO1    1.133
CC(=O)[C]1CC(CN)CO1          CC(=O)[C-]1CC(CN)CO1          1.146
CC(=O)C1CC(C[NH])CO1         CC(=O)C1CC(C[NH-])CO1         1.167
CC(=O)[C]1CC(N)CO1           CC(=O)[C-]1CC(N)CO1           1.176
CC(=O)C1CC([NH])CO1          CC(=O)C1CC([NH-])CO1          1.365
CC(=O)[C]1CC(C=O)CO1         CC(=O)[C-]1CC(C=O)CO1         1.469
[CH2]C(=O)C1CC(C)CO1         [CH2-]C(=O)C1CC(C)CO1         1.951
[CH2]C(=O)C1CC(C(C)(C)C)CO1  [CH2-]C(=O)C1CC(C(C)(C)C)CO1  1.994
[CH2]C(=O)C1CC(N(C)C)CO1     [CH2-]C(=O)C1CC(N(C)C)CO1     2.020
[CH2]C(=O)C1CC(CN)CO1        [CH2-]C(=O)C1CC(CN)CO1        2.109
[CH2]C(=O)C1CC(N)CO1         [CH2-]C(=O)C1CC(N)CO1         2.151
CC(=O)C1C[C](C=O)CO1         CC(=O)C1C[C-](C=O)CO1         2.212
[CH2]C(=O)C1CC(C=O)CO1       [CH2-]C(=O)C1CC(C=O)CO1       2.331